# Calculated deprotonation enthalpies (gas phase, 298.15 K, ±0.5 kcal/mol)

## CC#CCC(O)(OC)[Si](C)(C)C

ion formed: atom, deprotonation enthalpy (kcal/mol)
- CC#CCC([O-])(OC)[Si](C)(C)C: O, 357.5

## CC#CCC(O)OC

- CC#CCC([O-])OC: O, 362.9

## CCC(C)(O)OC

- CCC(C)([O-])OC: O, 364.3

## CCC(O)(CP(C)C)OC

- CCC([O-])(CP(C)C)OC: O, 359.1

## CCC(O)(Cc1ccc(Cl)cc1)OC

- CCC([O-])(Cc1ccc(Cl)cc1)OC: O, 355.1

## CCCC(O)(CN)OC

- CCCC([O-])(CN)OC: O, 360.5